Bond dissociation enthalpy by substituent (computed, isolated molecules, 298.15 K, ±0.02 eV):

substituent: molecule, product, bond dissociation enthalpy (eV)
- 2-thienyl: CP(C)NC(C(=O)O)c1cccs1, CP(C)NC([C]=O)c1cccs1 + [OH], 4.734
- 4-nitrophenyl: CP(C)NC(C(=O)O)c1ccc([N+](=O)[O-])cc1, CP(C)NC([C]=O)c1ccc([N+](=O)[O-])cc1 + [OH], 4.764
- difluoromethyl: CP(C)NC(C(=O)O)C(F)F, CP(C)NC([C]=O)C(F)F + [OH], 4.770
- benzyl: CP(C)NC(Cc1ccccc1)C(=O)O, CP(C)NC([C]=O)Cc1ccccc1 + [OH], 4.767
- H: CP(C)NCC(=O)O, CP(C)NC[C]=O + [OH], 4.705
- trifluoromethyl: CP(C)NC(C(=O)O)C(F)(F)F, CP(C)NC([C]=O)C(F)(F)F + [OH], 4.707
- carbamoyl: CP(C)NC(C(N)=O)C(=O)O, CP(C)NC([C]=O)C(N)=O + [OH], 4.946
- cyano: CP(C)NC(C#N)C(=O)O, CP(C)NC([C]=O)C#N + [OH], 4.740
- phenyl: CP(C)NC(C(=O)O)c1ccccc1, CP(C)NC([C]=O)c1ccccc1 + [OH], 4.753

- aminomethyl: NCN1CCC(C(F)(F)F)CC1=O, NCN1C[CH]C(C(F)(F)F)CC1=O + [H], 4.356
- cyano: N#CN1CCC(C(F)(F)F)CC1=O, N#CN1C[CH]C(C(F)(F)F)CC1=O + [H], 4.367
- benzyl: O=C1CC(C(F)(F)F)CCN1Cc1ccccc1, O=C1CC(C(F)(F)F)[CH]CN1Cc1ccccc1 + [H], 4.357
- carbamoyl: NC(=O)N1CCC(C(F)(F)F)CC1=O, NC(=O)N1C[CH]C(C(F)(F)F)CC1=O + [H], 4.311
- dimethylamino: CN(C)N1CCC(C(F)(F)F)CC1=O, CN(C)N1C[CH]C(C(F)(F)F)CC1=O + [H], 4.357
- isopropyl: CC(C)N1CCC(C(F)(F)F)CC1=O, CC(C)N1C[CH]C(C(F)(F)F)CC1=O + [H], 4.344
- methylsulfonyl: CS(=O)(=O)N1CCC(C(F)(F)F)CC1=O, CS(=O)(=O)N1C[CH]C(C(F)(F)F)CC1=O + [H], 4.339
- acetoxy: CC(=O)ON1CCC(C(F)(F)F)CC1=O, CC(=O)ON1C[CH]C(C(F)(F)F)CC1=O + [H], 4.391
- vinyl: C=CN1CCC(C(F)(F)F)CC1=O, C=CN1C[CH]C(C(F)(F)F)CC1=O + [H], 4.357
- carboxy: O=C(O)N1CCC(C(F)(F)F)CC1=O, O=C(O)N1C[CH]C(C(F)(F)F)CC1=O + [H], 4.335
- hydroxy: O=C1CC(C(F)(F)F)CCN1O, O=C1CC(C(F)(F)F)[CH]CN1O + [H], 4.379
- acetyl: CC(=O)N1CCC(C(F)(F)F)CC1=O, CC(=O)N1C[CH]C(C(F)(F)F)CC1=O + [H], 4.312
- hydroxymethyl: O=C1CC(C(F)(F)F)CCN1CO, O=C1CC(C(F)(F)F)[CH]CN1CO + [H], 4.379
- fluoro: O=C1CC(C(F)(F)F)CCN1F, O=C1CC(C(F)(F)F)[CH]CN1F + [H], 4.400
- H: O=C1CC(C(F)(F)F)CCN1, O=C1CC(C(F)(F)F)[CH]CN1 + [H], 4.363
- methylthio: CSN1CCC(C(F)(F)F)CC1=O, CSN1C[CH]C(C(F)(F)F)CC1=O + [H], 4.350
- chloro: O=C1CC(C(F)(F)F)CCN1Cl, O=C1CC(C(F)(F)F)[CH]CN1Cl + [H], 4.398
- phenyl: O=C1CC(C(F)(F)F)CCN1c1ccccc1, O=C1CC(C(F)(F)F)[CH]CN1c1ccccc1 + [H], 4.329
- ethynyl: C#CN1CCC(C(F)(F)F)CC1=O, C#CN1C[CH]C(C(F)(F)F)CC1=O + [H], 4.359
- nitro: O=C1CC(C(F)(F)F)CCN1[N+](=O)[O-], O=C1CC(C(F)(F)F)[CH]CN1[N+](=O)[O-] + [H], 4.423
- mercapto: O=C1CC(C(F)(F)F)CCN1S, O=C1CC(C(F)(F)F)[CH]CN1S + [H], 4.340
- ethyl: CCN1CCC(C(F)(F)F)CC1=O, CCN1C[CH]C(C(F)(F)F)CC1=O + [H], 4.356
- tert-butyl: CC(C)(C)N1CCC(C(F)(F)F)CC1=O, CC(C)(C)N1C[CH]C(C(F)(F)F)CC1=O + [H], 4.331
- bromo: O=C1CC(C(F)(F)F)CCN1Br, O=C1CC(C(F)(F)F)[CH]CN1Br + [H], 4.377
- methyl: CN1CCC(C(F)(F)F)CC1=O, CN1C[CH]C(C(F)(F)F)CC1=O + [H], 4.358
- trifluoromethyl: O=C1CC(C(F)(F)F)CCN1C(F)(F)F, O=C1CC(C(F)(F)F)[CH]CN1C(F)(F)F + [H], 4.364
- amino: NN1CCC(C(F)(F)F)CC1=O, NN1C[CH]C(C(F)(F)F)CC1=O + [H], 4.365
- acetamido: CC(=O)NN1CCC(C(F)(F)F)CC1=O, CC(=O)NN1C[CH]C(C(F)(F)F)CC1=O + [H], 4.381
- methoxycarbonyl: COC(=O)N1CCC(C(F)(F)F)CC1=O, COC(=O)N1C[CH]C(C(F)(F)F)CC1=O + [H], 4.327
- methoxy: CON1CCC(C(F)(F)F)CC1=O, CON1C[CH]C(C(F)(F)F)CC1=O + [H], 4.378
- formyl: O=CN1CCC(C(F)(F)F)CC1=O, O=CN1C[CH]C(C(F)(F)F)CC1=O + [H], 4.339
- cyclopropyl: O=C1CC(C(F)(F)F)CCN1C1CC1, O=C1CC(C(F)(F)F)[CH]CN1C1CC1 + [H], 4.261

- cyclopropyl: COCNC(=O)NCC1CC1, COC[N]C(=O)NCC1CC1 + [H], 4.512
- phenyl: COCNC(=O)NCc1ccccc1, COC[N]C(=O)NCc1ccccc1 + [H], 4.510
- acetyl: COCNC(=O)NCC(C)=O, COC[N]C(=O)NCC(C)=O + [H], 4.500
- carboxy: COCNC(=O)NCC(=O)O, COC[N]C(=O)NCC(=O)O + [H], 4.611
- methylsulfonyl: COCNC(=O)NCS(C)(=O)=O, COC[N]C(=O)NCS(C)(=O)=O + [H], 4.624
- dimethylamino: COCNC(=O)NCN(C)C, COC[N]C(=O)NCN(C)C + [H], 4.584
- hydroxymethyl: COCNC(=O)NCCO, COC[N]C(=O)NCCO + [H], 4.475
- cyano: COCNC(=O)NCC#N, COC[N]C(=O)NCC#N + [H], 4.619
- trifluoromethyl: COCNC(=O)NCC(F)(F)F, COC[N]C(=O)NCC(F)(F)F + [H], 4.581
- mercapto: COCNC(=O)NCS, COC[N]C(=O)NCS + [H], 4.580
- aminomethyl: COCNC(=O)NCCN, COC[N]C(=O)NCCN + [H], 4.516
- bromo: COCNC(=O)NCBr, COC[N]C(=O)NCBr + [H], 4.569
- acetamido: COCNC(=O)NCNC(C)=O, COC[N]C(=O)NCNC(C)=O + [H], 4.587
- methyl: CCNC(=O)NCOC, CCNC(=O)[N]COC + [H], 4.521
- benzyl: COCNC(=O)NCCc1ccccc1, COC[N]C(=O)NCCc1ccccc1 + [H], 4.524
- ethynyl: C#CCNC(=O)NCOC, C#CCNC(=O)[N]COC + [H], 4.541
- H: CNC(=O)NCOC, CNC(=O)[N]COC + [H], 4.516
- carbamoyl: COCNC(=O)NCC(N)=O, COC[N]C(=O)NCC(N)=O + [H], 4.525
- methoxy: COCNC(=O)NCOC, COC[N]C(=O)NCOC + [H], 4.546
- chloro: COCNC(=O)NCCl, COC[N]C(=O)NCCl + [H], 4.573
- formyl: COCNC(=O)NCC=O, COC[N]C(=O)NCC=O + [H], 4.543
- methylthio: COCNC(=O)NCSC, COC[N]C(=O)NCSC + [H], 4.548
- isopropyl: COCNC(=O)NCC(C)C, COC[N]C(=O)NCC(C)C + [H], 4.493
- nitro: COCNC(=O)NC[N+](=O)[O-], COC[N]C(=O)NC[N+](=O)[O-] + [H], 4.657
- ethyl: CCCNC(=O)NCOC, CCCNC(=O)[N]COC + [H], 4.526
- vinyl: C=CCNC(=O)NCOC, C=CCNC(=O)[N]COC + [H], 4.522
- hydroxy: COCNC(=O)NCO, COC[N]C(=O)NCO + [H], 4.578
- tert-butyl: COCNC(=O)NCC(C)(C)C, COC[N]C(=O)NCC(C)(C)C + [H], 4.518
- amino: COCNC(=O)NCN, COC[N]C(=O)NCN + [H], 4.542
- fluoro: COCNC(=O)NCF, COC[N]C(=O)NCF + [H], 4.605
- acetoxy: COCNC(=O)NCOC(C)=O, COC[N]C(=O)NCOC(C)=O + [H], 4.591
- methoxycarbonyl: COCNC(=O)NCC(=O)OC, COC[N]C(=O)NCC(=O)OC + [H], 4.532